Conformers, computed (isolated molecules, atoms numbered as in the SMILES, hydrogens last, machine-learned potential, ±0.4 kJ/mol)

CS(=O)(=O)[C@@H]1C[C@@H]1C(=O)O:

| conformer | shape | energy above the lowest (kJ/mol) |
| --- | --- | --- |
| 1 | C1-S2-C5-C6 149°; C6-C7-C8-O9 -147°; C7-C8-O10-H18 -179° | 0.0 |
| 2 | C1-S2-C5-C6 -6°; C6-C7-C8-O9 -10°; C7-C8-O10-H18 178° | 4.7 |
| 3 | C1-S2-C5-C6 -75°; C6-C7-C8-O9 31°; C7-C8-O10-H18 180° | 10.5 |
| 4 | C1-S2-C5-C6 -77°; C6-C7-C8-O9 -159°; C7-C8-O10-H18 -178° | 13.9 |
| 5 | C1-S2-C5-C6 -13°; C6-C7-C8-O9 164°; C7-C8-O10-H18 -175° | 15.2 |

18
CS(=O)(=O)[C@@H]1C[C@@H]1C(=O)O conformer 1, 0.0 kJ/mol
C -2.2476 0.1559 -0.5226
S -1.2172 -0.0276 0.8939
O -0.6221 1.2456 1.1887
O -1.9505 -0.7317 1.9022
C 0.0714 -1.0833 0.3348
C 1.4248 -0.8888 0.9654
C 1.2220 -0.5298 -0.4670
C 1.2176 0.8921 -0.9374
O 0.5465 1.2857 -1.8571
O 2.0896 1.6610 -0.2762
H -3.0638 0.8059 -0.2157
H -1.6653 0.6087 -1.3212
H -2.6312 -0.8215 -0.8032
H -0.2698 -2.0850 0.1182
H 1.5110 -0.0616 1.6543
H 1.9877 -1.7761 1.2054
H 1.5985 -1.2020 -1.2256
H 1.9984 2.5523 -0.6370

18
CS(=O)(=O)[C@@H]1C[C@@H]1C(=O)O conformer 2, 4.7 kJ/mol
C 0.5895 1.8631 0.9447
S -0.2183 0.4200 1.5535
O -1.6227 0.5484 1.3006
O 0.2520 0.1833 2.8871
C 0.3998 -0.9483 0.6024
C 1.3153 -0.8494 -0.5737
C -0.1014 -1.3033 -0.7796
C -1.0160 -0.3585 -1.4720
O -0.7645 0.7938 -1.7200
O -2.1665 -0.9523 -1.8121
H 0.2075 2.6687 1.5682
H 0.3152 2.0183 -0.0942
H 1.6616 1.7571 1.0818
H 0.5425 -1.7778 1.2806
H 1.5324 0.1348 -0.9607
H 2.1070 -1.5776 -0.6477
H -0.3146 -2.3480 -0.9404
H -2.7188 -0.2722 -2.2185

18
CS(=O)(=O)[C@@H]1C[C@@H]1C(=O)O conformer 3, 10.5 kJ/mol
C -0.7302 2.1974 -1.1794
S 0.5071 1.0684 -0.6216
O 0.7821 1.3577 0.7556
O 1.5622 1.0569 -1.5883
C -0.3146 -0.4820 -0.6911
C -1.3325 -0.8430 0.3593
C -0.0191 -1.5405 0.3435
C 0.9309 -1.3194 1.4830
O 0.6071 -1.0967 2.6159
O 2.2025 -1.4859 1.0838
H -1.5753 2.1679 -0.4982
H -0.2621 3.1789 -1.1653
H -1.0218 1.9342 -2.1924
H -0.4582 -0.8198 -1.7076
H -1.4586 -0.1395 1.1704
H -2.2160 -1.3701 0.0363
H 0.0393 -2.5413 -0.0609
H 2.7574 -1.3233 1.8569

18
CS(=O)(=O)[C@@H]1C[C@@H]1C(=O)O conformer 4, 13.9 kJ/mol
C 1.7581 1.8960 -0.2140
S 0.1185 1.2960 -0.4774
O -0.7801 2.4023 -0.3609
O 0.1298 0.4830 -1.6589
C -0.1304 0.2359 0.9009
C 0.5032 -1.1279 0.9160
C -0.9755 -1.0077 0.7596
C -1.6759 -1.3611 -0.5182
O -2.7677 -0.9539 -0.8062
O -0.9907 -2.2469 -1.2593
H 2.4520 1.0608 -0.2201
H 1.7913 2.4384 0.7268
H 1.9635 2.5695 -1.0430
H -0.2304 0.7881 1.8243
H 1.0394 -1.4147 0.0233
H 0.9043 -1.4818 1.8529
H -1.6022 -1.1976 1.6187
H -1.5072 -2.3784 -2.0646

CS(=O)(=O)[C@@H]1C[C@H]1C(=O)O:

| conformer | shape | energy above the lowest (kJ/mol) |
| --- | --- | --- |
| 1 | C1-S2-C5-C6 149°; C6-C7-C8-O9 35°; C7-C8-O10-H18 180° | 0.0 |
| 2 | C1-S2-C5-C6 -84°; C6-C7-C8-O9 33°; C7-C8-O10-H18 -180° | 0.3 |

18
CS(=O)(=O)[C@@H]1C[C@H]1C(=O)O conformer 1, 0.0 kJ/mol
C -1.2336 -1.6131 -1.4021
S -0.2037 -0.2418 -1.8153
O -0.8687 0.5285 -2.8212
O 1.1265 -0.7316 -2.0376
C -0.1771 0.7000 -0.3345
C 1.0618 1.4732 -0.0424
C 0.7504 0.2409 0.7660
C 0.2507 0.4442 2.1444
O -0.4700 1.3450 2.4907
O 0.6981 -0.5064 2.9837
H -2.2178 -1.2452 -1.1251
H -0.7746 -2.1750 -0.5938
H -1.2980 -2.2216 -2.3009
H -1.1283 1.1252 -0.0482
H 0.9197 2.4253 0.4438
H 1.8793 1.3831 -0.7406
H 1.3516 -0.6351 0.5801
H 0.3337 -0.2954 3.8530

18
CS(=O)(=O)[C@@H]1C[C@H]1C(=O)O conformer 2, 0.3 kJ/mol
C 0.7127 -2.0830 1.7694
S 0.4765 -1.5998 0.0896
O 1.6916 -1.8518 -0.6230
O -0.7615 -2.1632 -0.3674
C 0.2540 0.1381 0.2034
C -1.0993 0.6773 0.5190
C -0.5819 0.7532 -0.8926
C -0.1155 2.0773 -1.3662
O 0.4074 2.9096 -0.6694
O -0.3491 2.2512 -2.6764
H -0.1716 -1.8227 2.3438
H 0.8530 -3.1613 1.7525
H 1.6012 -1.5932 2.1579
H 1.1298 0.6870 0.5184
H -1.1269 1.6005 1.0768
H -1.8919 -0.0357 0.6865
H -1.0154 0.0878 -1.6221
H -0.0130 3.1286 -2.9002

CC(=O)C[C@@H]1N[C@H]1C=O:

| conformer | shape | energy above the lowest (kJ/mol) |
| --- | --- | --- |
| 1 | C1-C2-C4-C5 174°; C2-C4-C5-N6 150°; N6-C7-C8-O9 12° | 0.0 |
| 2 | C1-C2-C4-C5 86°; C2-C4-C5-N6 -82°; N6-C7-C8-O9 14° | 2.0 |
| 3 | C1-C2-C4-C5 -28°; C2-C4-C5-N6 -72°; N6-C7-C8-O9 15° | 7.1 |
| 4 | C1-C2-C4-C5 -174°; C2-C4-C5-N6 164°; N6-C7-C8-O9 -151° | 13.3 |

18
CC(=O)C[C@@H]1N[C@H]1C=O conformer 1, 0.0 kJ/mol
C -1.5283 1.2929 2.2568
C -0.7100 1.0167 1.0233
O -0.0041 1.8602 0.5161
C -0.8138 -0.3825 0.4514
C -0.0854 -0.5417 -0.8465
N 0.4457 -1.8664 -1.1341
C 1.3853 -0.7774 -0.8476
C 2.1222 -0.1933 -1.9924
O 1.8209 -0.4207 -3.1427
H -1.3445 0.5300 3.0132
H -1.2877 2.2757 2.6488
H -2.5888 1.2481 2.0061
H -1.8695 -0.6426 0.3384
H -0.4111 -1.0868 1.1840
H -0.4538 0.0374 -1.6842
H 0.4589 -2.0013 -2.1426
H 1.9062 -0.8277 0.0987
H 2.9578 0.4794 -1.7468

18
CC(=O)C[C@@H]1N[C@H]1C=O conformer 2, 2.0 kJ/mol
C 1.7489 -0.9507 1.7806
C 1.6025 0.4152 1.1713
O 1.8317 1.4349 1.7828
C 1.0963 0.4684 -0.2604
C -0.4105 0.4570 -0.2512
N -1.0538 -0.8428 -0.1222
C -1.1742 -0.1268 -1.3953
C -2.4834 0.5028 -1.6933
O -3.3392 0.6519 -0.8509
H 0.8488 -1.5353 1.5898
H 1.9448 -0.8680 2.8448
H 2.5753 -1.4711 1.2939
H 1.4575 1.3881 -0.7177
H 1.4516 -0.3932 -0.8259
H -0.8880 1.2914 0.2499
H -1.9416 -0.7243 0.3620
H -0.6256 -0.5414 -2.2298
H -2.6411 0.8438 -2.7283

18
CC(=O)C[C@@H]1N[C@H]1C=O conformer 3, 7.1 kJ/mol
C 2.1045 -1.2749 0.4332
C 2.1184 0.1567 -0.0312
O 3.1038 0.6644 -0.5150
C 0.8499 0.9779 0.1492
C -0.4200 0.1763 0.1308
N -0.8230 -0.3529 -1.1632
C -1.6348 0.7085 -0.5603
C -2.9390 0.3087 0.0210
O -3.2190 -0.8450 0.2565
H 3.1024 -1.6929 0.3507
H 1.4118 -1.8493 -0.1826
H 1.7542 -1.3393 1.4643
H 0.8427 1.7287 -0.6387
H 0.9413 1.5030 1.1041
H -0.6287 -0.4466 0.9932
H -1.3340 -1.2217 -1.0204
H -1.5817 1.6783 -1.0350
H -3.6490 1.1202 0.2433

18
CC(=O)C[C@@H]1N[C@H]1C=O conformer 4, 13.3 kJ/mol
C -2.7581 0.3985 -0.9855
C -1.4159 -0.2539 -0.7882
O -0.8835 -0.9170 -1.6484
C -0.7608 -0.0412 0.5649
C 0.6335 -0.5896 0.6250
N 1.5384 -0.1842 1.6924
C 1.7760 0.3060 0.3143
C 2.9843 -0.2583 -0.3306
O 3.6281 0.3242 -1.1681
H -3.4448 0.0925 -0.1960
H -3.1622 0.1293 -1.9559
H -2.6520 1.4817 -0.9186
H -0.7670 1.0275 0.7971
H -1.3938 -0.5202 1.3184
H 0.7315 -1.6308 0.3483
H 1.1272 0.5661 2.2366
H 1.5614 1.3402 0.0783
H 3.2576 -1.2706 0.0161

C[C@@H](C=O)C1CC1:

| conformer | shape | energy above the lowest (kJ/mol) |
| --- | --- | --- |
| 1 | C1-C2-C3-O4 0°; C1-C2-C5-C6 83° | 0.0 |
| 2 | C1-C2-C3-O4 120°; C1-C2-C5-C6 81° | 3.4 |
| 3 | C1-C2-C3-O4 -1°; C1-C2-C5-C6 -49° | 5.8 |
| 4 | C1-C2-C3-O4 120°; C1-C2-C5-C6 -83° | 10.9 |

17
C[C@@H](C=O)C1CC1 conformer 1, 0.0 kJ/mol
C 0.6629 1.2693 -1.3053
C -0.0480 0.7548 -0.0671
C -1.4255 1.3527 0.0887
O -1.9186 2.1506 -0.6709
C -0.1720 -0.7519 -0.0468
C 0.9831 -1.5744 0.4427
C -0.2729 -1.4782 1.2652
H 1.6668 0.8522 -1.3621
H 0.1170 0.9810 -2.2025
H 0.7285 2.3548 -1.2978
H 0.5069 1.0432 0.8350
H -1.9925 0.9898 0.9658
H -0.7387 -1.1673 -0.8709
H 1.8531 -1.0382 0.7928
H 1.1932 -2.5075 -0.0560
H -0.9112 -2.3460 1.3221
H -0.2322 -0.8850 2.1671

17
C[C@@H](C=O)C1CC1 conformer 2, 3.4 kJ/mol
C 1.7638 -0.7073 -0.0897
C 0.6388 0.2897 0.1994
C 1.0836 1.6605 -0.2494
O 0.5258 2.3313 -1.0821
C -0.6658 -0.1176 -0.4215
C -1.5102 -1.1430 0.2786
C -1.9530 0.2954 0.2223
H 1.9097 -0.8132 -1.1646
H 2.7069 -0.3869 0.3530
H 1.5090 -1.6839 0.3165
H 0.5146 0.3532 1.2878
H 2.0101 2.0275 0.2336
H -0.6608 -0.1455 -1.5026
H -1.1530 -1.5196 1.2266
H -2.0458 -1.8623 -0.3210
H -2.7825 0.5473 -0.4190
H -1.8912 0.8744 1.1322

17
C[C@@H](C=O)C1CC1 conformer 3, 5.8 kJ/mol
C -0.0031 1.3051 -1.0584
C -0.4937 -0.1116 -0.8224
C 0.2840 -1.1124 -1.6444
O 1.1766 -0.8344 -2.4072
C -0.4485 -0.5964 0.6185
C 0.7982 -0.4354 1.4430
C -0.4393 0.3492 1.7834
H -0.6641 2.0271 -0.5841
H 1.0059 1.4477 -0.6749
H 0.0294 1.5120 -2.1253
H -1.5347 -0.1910 -1.1580
H -0.0068 -2.1685 -1.4874
H -0.9884 -1.5204 0.7805
H 1.6229 0.1053 1.0031
H 1.0836 -1.2475 2.0931
H -0.9950 0.0634 2.6629
H -0.4272 1.4080 1.5775

17
C[C@@H](C=O)C1CC1 conformer 4, 10.9 kJ/mol
C -0.9736 -1.4009 0.9714
C -0.8459 -0.0412 0.2732
C -0.5570 0.9834 1.3398
O 0.4133 1.6962 1.4211
C 0.1057 -0.1209 -0.8948
C 1.5994 -0.0132 -0.7583
C 0.8273 1.0559 -1.4858
H -1.3049 -2.1563 0.2613
H -1.6921 -1.3662 1.7903
H -0.0077 -1.7092 1.3705
H -1.8413 0.2281 -0.1028
H -1.3427 1.0309 2.1197
H -0.2226 -0.8559 -1.6199
H 1.9990 0.2573 0.2055
H 2.2019 -0.6926 -1.3416
H 0.9036 1.0974 -2.5615
H 0.7377 2.0073 -0.9882

C=C[C@@H](CC#N)OC(=O)Cc1ccc(OC)cc1:

| conformer | shape | energy above the lowest (kJ/mol) |
| --- | --- | --- |
| 1 | C1-C2-C3-C4 117°; C2-C3-C4-C5 57°; C2-C3-O7-C8 160°; C3-O7-C8-O9 -6°; O7-C8-C10-C11 -84° | 0.0 |
| 2 | C1-C2-C3-C4 116°; C2-C3-C4-C5 58°; C2-C3-O7-C8 159°; C3-O7-C8-O9 4°; O7-C8-C10-C11 82° | 5.0 |
| 3 | C1-C2-C3-C4 116°; C2-C3-C4-C5 59°; C2-C3-O7-C8 158°; C3-O7-C8-O9 3°; O7-C8-C10-C11 78° | 5.2 |
| 4 | C1-C2-C3-C4 125°; C2-C3-C4-C5 180°; C2-C3-O7-C8 82°; C3-O7-C8-O9 5°; O7-C8-C10-C11 71° | 6.5 |
| 5 | C1-C2-C3-C4 116°; C2-C3-C4-C5 60°; C2-C3-O7-C8 161°; C3-O7-C8-O9 0°; O7-C8-C10-C11 169° | 8.3 |

Nc1ccc([C@@H](O)/C=C\c2ccncc2)cc1:

| conformer | shape | energy above the lowest (kJ/mol) |
| --- | --- | --- |
| 1 | H18-N1-C2-C3 157°; C4-C5-C6-O7 134°; C5-C6-O7-H23 -44°; C5-C6-C8-C9 139°; C8-C9-C10-C11 39° | 0.0 |
| 2 | H18-N1-C2-C3 -156°; C4-C5-C6-O7 131°; C5-C6-O7-H23 -43°; C5-C6-C8-C9 139°; C8-C9-C10-C11 39° | 0.2 |
| 3 | H18-N1-C2-C3 -157°; C4-C5-C6-O7 32°; C5-C6-O7-H23 -172°; C5-C6-C8-C9 109°; C8-C9-C10-C11 -36° | 1.4 |
| 4 | H18-N1-C2-C3 -26°; C4-C5-C6-O7 144°; C5-C6-O7-H23 -52°; C5-C6-C8-C9 97°; C8-C9-C10-C11 57° | 4.2 |
| 5 | H18-N1-C2-C3 -26°; C4-C5-C6-O7 128°; C5-C6-O7-H23 -49°; C5-C6-C8-C9 93°; C8-C9-C10-C11 89° | 6.4 |